Computed bond lengths and angles (gas phase, atoms numbered as in the SMILES, hydrogens last)

C=C(C)[SiH2]CC(F)(F)F:

| bond | length (Å) |
| --- | --- |
| C1=C2 | 1.339 |
| C2-C3 | 1.506 |
| C2-Si4 | 1.860 |
| Si4-C5 | 1.890 |
| C5-C6 | 1.497 |
| C6-F7 | 1.341 |
| C6-F8 | 1.342 |
| C6-F9 | 1.341 |
| C1-H10 | 1.082 |
| C1-H11 | 1.085 |
| C3-H12 | 1.091 |
| C3-H13 | 1.092 |
| C3-H14 | 1.090 |
| Si4-H15 | 1.474 |
| Si4-H16 | 1.476 |
| C5-H17 | 1.091 |
| C5-H18 | 1.090 |

| angle | value (degrees) |
| --- | --- |
| C1-C2-C3 | 121.3 |
| C1-C2-Si4 | 119.4 |
| C3-C2-Si4 | 119.3 |
| C2-Si4-C5 | 108.0 |
| Si4-C5-C6 | 115.5 |
| C5-C6-F7 | 112.3 |
| C5-C6-F8 | 111.9 |
| C5-C6-F9 | 112.0 |
| F7-C6-F8 | 106.7 |
| F7-C6-F9 | 106.7 |
| F8-C6-F9 | 107.0 |

C=C(C)[SiH2]CS(C)(=O)=O:

| bond | length (Å) |
| --- | --- |
| C1=C2 | 1.340 |
| C2-C3 | 1.505 |
| C2-Si4 | 1.859 |
| Si4-C5 | 1.905 |
| C5-S6 | 1.759 |
| S6-C7 | 1.768 |
| S6=O8 | 1.433 |
| S6=O9 | 1.437 |
| C1-H10 | 1.085 |
| C1-H11 | 1.082 |
| C3-H12 | 1.090 |
| C3-H13 | 1.089 |
| C3-H14 | 1.091 |
| Si4-H15 | 1.476 |
| Si4-H16 | 1.473 |
| C5-H17 | 1.090 |
| C5-H18 | 1.091 |
| C7-H19 | 1.086 |
| C7-H20 | 1.086 |
| C7-H21 | 1.088 |

| angle | value (degrees) |
| --- | --- |
| C1-C2-C3 | 121.4 |
| C1-C2-Si4 | 118.0 |
| C3-C2-Si4 | 120.7 |
| C2-Si4-C5 | 111.6 |
| Si4-C5-S6 | 112.0 |
| C5-S6-C7 | 104.6 |
| C5-S6-O8 | 108.4 |
| C5-S6-O9 | 107.7 |
| C7-S6-O8 | 107.7 |
| C7-S6-O9 | 107.7 |
| O8-S6-O9 | 119.8 |

C=C(C)[SiH2]Cc1ccc(Cl)cc1:

| bond | length (Å) |
| --- | --- |
| C1=C2 | 1.340 |
| C2-C3 | 1.506 |
| C2-Si4 | 1.864 |
| Si4-C5 | 1.885 |
| C5-C6 | 1.500 |
| C6:C7 | 1.395 |
| C7:C8 | 1.390 |
| C8:C9 | 1.388 |
| C9-Cl10 | 1.732 |
| C9:C11 | 1.388 |
| C11:C12 | 1.389 |
| C12:C6 | 1.397 |
| C1-H13 | 1.085 |
| C1-H14 | 1.083 |
| C3-H15 | 1.090 |
| C3-H16 | 1.091 |
| C3-H17 | 1.091 |
| Si4-H18 | 1.481 |
| Si4-H19 | 1.479 |
| C5-H20 | 1.092 |
| C5-H21 | 1.091 |
| C7-H22 | 1.082 |
| C8-H23 | 1.080 |
| C11-H24 | 1.080 |
| C12-H25 | 1.082 |

| angle | value (degrees) |
| --- | --- |
| C1-C2-C3 | 121.2 |
| C1-C2-Si4 | 119.0 |
| C3-C2-Si4 | 119.8 |
| C2-Si4-C5 | 111.6 |
| Si4-C5-C6 | 111.7 |
| C5-C6-C7 | 120.9 |
| C5-C6-C12 | 120.9 |
| C7-C6-C12 | 118.2 |
| C6-C7-C8 | 121.3 |
| C7-C8-C9 | 119.2 |
| C8-C9-Cl10 | 119.6 |
| C8-C9-C11 | 120.8 |
| Cl10-C9-C11 | 119.6 |
| C9-C11-C12 | 119.2 |